Conformers of N#CCOS(=O)(=O)c1ccccc1, computed (isolated molecules, atoms numbered as in the SMILES, hydrogens last, ±0.4 kJ/mol):

conformer: shape | relative energy (kJ/mol)
- 1: C2-C3-O4-S5 -89°; C3-O4-S5-O6 -168°; O4-S5-C8-C9 70° | 0.00
- 2: C2-C3-O4-S5 90°; C3-O4-S5-O6 170°; O4-S5-C8-C9 106° | 0.05
- 3: C2-C3-O4-S5 -179°; C3-O4-S5-O6 66°; O4-S5-C8-C9 87° | 7.05
- 4: C2-C3-O4-S5 -88°; C3-O4-S5-O6 39°; O4-S5-C8-C9 -73° | 8.37